## Deprotonation enthalpies (calculated, isolated molecules, 298.15 K, ±1.8 kJ/mol)

### C=CCC(C)(C)O

| ion formed | atom | deprotonation enthalpy (kJ/mol) |
| --- | --- | --- |
| C=CCC(C)(C)[O-] | O | 1556.7 |

### CSCP(=O)(O)O

| ion formed | atom | deprotonation enthalpy (kJ/mol) |
| --- | --- | --- |
| CSCP(=O)([O-])O | O | 1369.6 |

### Nc1cc(Cl)ccn1

| ion formed | atom | deprotonation enthalpy (kJ/mol) |
| --- | --- | --- |
| [NH-]c1cc(Cl)ccn1 | N | 1487.5 |